Geometry and vibrations (calculated, isolated molecules, Å, at the energy minimum)

C=Cc1cccc2cc(C=O)[nH]c12, C11H9NO:

22
C=Cc1cccc2cc(C=O)[nH]c12 C11H9NO
C -1.183 3.362 -0.061
C -0.537 2.289 0.405
C -0.049 1.177 -0.418
C 0.324 1.318 -1.748
C 0.785 0.236 -2.518
C 0.899 -1.030 -1.981
C 0.538 -1.219 -0.637
C 0.515 -2.352 0.228
C 0.048 -1.911 1.445
C -0.182 -2.642 2.677
O -0.609 -2.115 3.686
N -0.216 -0.565 1.377
C 0.074 -0.116 0.118
H -1.497 4.153 0.603
H -1.417 3.469 -1.111
H -0.354 2.218 1.472
H 0.281 2.301 -2.197
H 1.067 0.409 -3.547
H 1.261 -1.856 -2.576
H 0.801 -3.363 -0.006
H 0.054 -3.717 2.644
H -0.603 -0.046 2.145

Frequencies (harmonic, cm-1): 72, 86, 118, 158, 194, 217, 273, 332, 350, 409, 474, 487, 495, 568, 575, 632, 642, 691, 696, 760, 788, 793, 834, 883, 918, 935, 979, 1005, 1007, 1017, 1019, 1042, 1098, 1153, 1184, 1229, 1281, 1322, 1336, 1349, 1383, 1398, 1456, 1460, 1471, 1537, 1580, 1632, 1649, 1683, 1722, 2980, 3142, 3155, 3184, 3193, 3207, 3247, 3250, 3665
Zero-point energy: 107.8 kcal/mol
Entropy at 298.15 K (vibrations below 60 cm^-1 counted as 60): 426.4 J/(mol K)
Rotational constants (GHz): 1.343, 0.608, 0.420

C=Cc1cccc2cc(CO)[nH]c12, C11H11NO:

24
C=Cc1cccc2cc(CO)[nH]c12 C11H11NO
C 0.957 -0.967 2.806
C -0.348 -0.769 2.584
C -1.000 -0.574 1.288
C -2.338 -0.923 1.128
C -3.008 -0.796 -0.098
C -2.362 -0.289 -1.211
C -1.025 0.109 -1.087
C -0.084 0.700 -1.991
C 1.071 0.910 -1.290
C 2.363 1.517 -1.712
O 3.479 0.694 -1.393
N 0.905 0.459 0.001
C -0.367 -0.037 0.155
H 1.680 -1.043 2.006
H 1.326 -1.115 3.810
H -1.019 -0.781 3.436
H -2.870 -1.322 1.982
H -4.043 -1.097 -0.166
H -2.881 -0.189 -2.154
H -0.244 0.950 -3.026
H 2.541 2.452 -1.182
H 2.317 1.740 -2.779
H 3.346 -0.154 -1.823
H 1.603 0.523 0.717

Frequencies (harmonic, cm-1): 49, 92, 98, 156, 171, 217, 269, 276, 346, 371, 392, 456, 491, 502, 560, 571, 582, 633, 688, 705, 756, 764, 793, 824, 881, 911, 926, 974, 977, 991, 1003, 1025, 1061, 1079, 1107, 1165, 1188, 1206, 1237, 1256, 1315, 1330, 1351, 1368, 1381, 1423, 1441, 1463, 1477, 1511, 1535, 1608, 1636, 1653, 1678, 3044, 3096, 3150, 3158, 3175, 3187, 3204, 3244, 3248, 3683, 3830
Zero-point energy: 122.9 kcal/mol
Entropy at 298.15 K (vibrations below 60 cm^-1 counted as 60): 437.7 J/(mol K)
Rotational constants (GHz): 1.253, 0.641, 0.434

C=Cc1cccc2cc(Cl)[nH]c12, C10H8ClN:

20
C=Cc1cccc2cc(Cl)[nH]c12 C10H8ClN
C 1.390 1.687 2.023
C 1.736 0.549 1.409
C 1.036 -0.092 0.295
C 1.738 -0.899 -0.597
C 1.125 -1.505 -1.702
C -0.228 -1.347 -1.943
C -0.981 -0.576 -1.049
C -2.378 -0.261 -0.961
C -2.518 0.501 0.158
Cl -3.923 1.184 0.841
N -1.303 0.717 0.762
C -0.338 0.043 0.046
H 0.544 2.281 1.709
H 1.992 2.081 2.828
H 2.642 0.047 1.730
H 2.797 -1.045 -0.432
H 1.723 -2.107 -2.371
H -0.700 -1.820 -2.793
H -3.168 -0.557 -1.627
H -1.187 1.117 1.674

Frequencies (harmonic, cm-1): 95, 114, 144, 164, 254, 264, 300, 371, 415, 424, 482, 501, 561, 578, 619, 634, 699, 714, 755, 779, 820, 876, 910, 930, 964, 976, 990, 1025, 1078, 1103, 1135, 1190, 1215, 1255, 1302, 1328, 1353, 1369, 1434, 1453, 1473, 1526, 1568, 1633, 1652, 1677, 3152, 3158, 3177, 3190, 3206, 3245, 3270, 3674
Zero-point energy: 96.0 kcal/mol
Entropy at 298.15 K (vibrations below 60 cm^-1 counted as 60): 409.9 J/(mol K)
Rotational constants (GHz): 1.346, 0.622, 0.428

C=Cc1cccc2cc(O)[nH]c12, C10H9NO:

21
C=Cc1cccc2cc(O)[nH]c12 C10H9NO
C -2.838 0.821 -0.747
C -1.682 1.142 -1.342
C -0.333 0.897 -0.828
C 0.721 1.721 -1.225
C 2.019 1.555 -0.734
C 2.323 0.536 0.157
C 1.304 -0.337 0.548
C 1.275 -1.506 1.384
C -0.011 -1.956 1.348
O -0.629 -3.014 1.914
N -0.797 -1.137 0.585
C -0.004 -0.136 0.055
H -2.879 0.364 0.232
H -3.781 1.065 -1.213
H -1.723 1.666 -2.290
H 0.514 2.523 -1.922
H 2.797 2.231 -1.060
H 3.330 0.409 0.527
H 2.092 -1.944 1.931
H 0.026 -3.526 2.393
H -1.724 -1.373 0.284

Frequencies (harmonic, cm-1): 97, 141, 163, 170, 260, 279, 306, 337, 407, 429, 474, 499, 556, 571, 582, 629, 663, 702, 736, 753, 766, 811, 882, 902, 927, 972, 989, 1023, 1031, 1078, 1110, 1169, 1180, 1201, 1240, 1255, 1316, 1330, 1369, 1395, 1447, 1479, 1521, 1543, 1622, 1636, 1664, 1679, 3150, 3158, 3176, 3187, 3204, 3244, 3255, 3674, 3860
Zero-point energy: 104.6 kcal/mol
Entropy at 298.15 K (vibrations below 60 cm^-1 counted as 60): 404.5 J/(mol K)
Rotational constants (GHz): 1.367, 0.916, 0.552

C=Cc1cccc2cc(OC)[nH]c12, C11H11NO:

24
C=Cc1cccc2cc(OC)[nH]c12 C11H11NO
C 3.048 1.259 0.772
C 2.008 1.485 1.584
C 0.713 0.803 1.564
C -0.050 0.730 2.731
C -1.275 0.058 2.778
C -1.800 -0.549 1.647
C -1.087 -0.466 0.448
C -1.359 -0.913 -0.891
C -0.299 -0.495 -1.644
O -0.008 -0.598 -2.949
C -1.004 -1.268 -3.707
N 0.631 0.146 -0.866
C 0.157 0.201 0.430
H 3.965 1.817 0.890
H 3.037 0.487 0.017
H 2.121 2.228 2.366
H 0.334 1.199 3.627
H -1.820 0.017 3.710
H -2.752 -1.061 1.686
H -2.217 -1.464 -1.232
H -0.658 -1.264 -4.734
H -1.124 -2.293 -3.357
H -1.956 -0.742 -3.632
H 1.394 0.680 -1.238

Frequencies (harmonic, cm-1): 78, 97, 146, 150, 169, 215, 221, 264, 333, 349, 424, 438, 468, 511, 555, 581, 612, 627, 669, 702, 738, 753, 759, 811, 879, 903, 925, 971, 989, 1006, 1026, 1077, 1088, 1115, 1178, 1189, 1191, 1224, 1240, 1252, 1318, 1330, 1366, 1384, 1444, 1471, 1476, 1490, 1501, 1517, 1536, 1621, 1636, 1662, 1678, 3033, 3105, 3150, 3158, 3170, 3176, 3186, 3203, 3244, 3270, 3676
Zero-point energy: 122.5 kcal/mol
Entropy at 298.15 K (vibrations below 60 cm^-1 counted as 60): 434.4 J/(mol K)
Rotational constants (GHz): 1.356, 0.616, 0.427

C=Cc1cccc2cc(S(C)(=O)=O)[nH]c12, C11H11NO2S:

26
C=Cc1cccc2cc(S(C)(=O)=O)[nH]c12 C11H11NO2S
C 1.314 2.368 -1.824
C 1.806 1.158 -2.119
C 1.289 -0.135 -1.667
C 1.542 -1.281 -2.410
C 1.043 -2.545 -2.050
C 0.288 -2.711 -0.908
C 0.038 -1.588 -0.105
C -0.629 -1.415 1.148
C -0.508 -0.090 1.462
S -1.096 0.794 2.841
C -2.734 1.266 2.384
O -0.304 1.990 2.914
O -1.191 -0.106 3.947
N 0.160 0.585 0.465
C 0.532 -0.322 -0.496
H 0.429 2.506 -1.220
H 1.771 3.257 -2.231
H 2.658 1.099 -2.787
H 2.133 -1.187 -3.312
H 1.261 -3.394 -2.681
H -0.090 -3.684 -0.627
H -1.118 -2.161 1.750
H -3.332 0.370 2.247
H -2.691 1.857 1.473
H -3.116 1.863 3.209
H 0.547 1.504 0.599

Frequencies (harmonic, cm-1): 38, 68, 94, 103, 164, 189, 191, 217, 273, 276, 310, 328, 357, 428, 478, 488, 510, 533, 553, 562, 577, 623, 650, 694, 709, 759, 780, 803, 843, 875, 918, 932, 958, 978, 980, 988, 993, 1024, 1078, 1098, 1133, 1178, 1189, 1220, 1258, 1310, 1330, 1353, 1354, 1379, 1384, 1433, 1447, 1459, 1462, 1470, 1523, 1566, 1629, 1648, 1678, 3060, 3154, 3163, 3165, 3178, 3178, 3193, 3208, 3249, 3262, 3640
Zero-point energy: 126.2 kcal/mol
Entropy at 298.15 K (vibrations below 60 cm^-1 counted as 60): 480.5 J/(mol K)
Rotational constants (GHz): 1.045, 0.361, 0.286